**Geometry, calculated (isolated molecules, Å, at the energy minimum)**

CP(C)CC(=N)OCC(F)(F)F, C6H11F3NOP:

23
CP(C)CC(=N)OCC(F)(F)F C6H11F3NOP
C 1.1302 0.8772 -1.7481
H -0.5411 1.0291 2.9132
C -0.6368 0.8045 1.8512
H 1.2906 0.3744 -2.7000
C -1.5547 -1.0109 -0.1611
P -1.5803 -0.7598 1.6861
H -1.8733 -2.0380 -0.3371
H 0.3593 0.7446 1.4128
H -2.3037 -0.3448 -0.5869
H 0.4793 -2.4993 -0.6823
F 0.1147 2.7365 -2.7875
H 0.6673 -1.7860 1.6696
F 0.9470 3.0380 -0.8258
C -0.2750 -1.9442 2.1962
N 0.7265 -1.5719 -1.0086
H -1.1802 1.6206 1.3784
C 1.0997 2.3673 -1.9693
O -0.1179 0.5293 -1.1858
H -0.6170 -2.9659 2.0320
F 2.2548 2.7570 -2.5187
H 1.9517 0.6318 -1.0776
C -0.2371 -0.7682 -0.8160
H -0.1041 -1.8212 3.2653

Rotational constants (GHz): 1.567, 0.395, 0.365

C=CCSSCN(C)C, C6H13NS2:

22
C=CCSSCN(C)C C6H13NS2
H -0.0571 0.9776 1.3982
H -1.1025 -2.4632 2.1976
C -1.2639 -2.1211 1.1641
C 0.9772 -1.3764 0.8998
C 0.1421 2.8311 -1.1701
S 1.7268 -0.5250 -1.8595
C -0.7021 0.1442 1.6697
H 1.4343 2.3847 -2.7594
H -0.6089 2.4777 -0.4761
H -0.5043 0.2996 -1.5441
H 0.0469 0.3225 -3.2342
S 2.1081 -0.2031 0.1068
H -1.7400 0.4453 1.5371
C 0.3117 0.5800 -2.2063
C 0.6733 2.0169 -2.0812
H 1.3339 -1.4481 1.9413
H 0.4432 3.8661 -1.0980
H -0.5408 -0.0905 2.7333
N -0.4152 -0.9936 0.8135
H -1.0677 -2.9517 0.4884
H -2.3079 -1.8304 1.0612
H 1.1129 -2.3423 0.4179

Rotational constants (GHz): 1.474, 0.822, 0.682

C[Si](C)(C)[C@H](N)N(C/C=N\O)c1nnns1, C7H16N6OSSi:

32
C[Si](C)(C)[C@H](N)N(C/C=N\O)c1nnns1 C7H16N6OSSi
H 2.2593 -0.4004 0.2376
C -0.9843 -0.1996 -2.0925
N 0.2286 0.5999 -4.0807
N -2.0591 -0.2386 1.2729
H 1.2090 0.1945 -2.3900
H -2.9086 -0.4289 0.7578
H 0.8328 -1.1832 2.9724
C 0.2375 0.2134 -2.8668
H 2.9151 0.9721 1.1245
N 0.6628 -3.5263 0.6084
C -0.1428 -1.8217 -0.5347
S 0.2672 -2.9623 -1.7537
H -1.6863 0.6330 -2.0539
H 0.1441 3.1947 0.9629
C 2.0662 0.6324 0.5288
Si 0.4905 0.7936 1.5182
H 1.3352 0.3185 3.7671
C 0.1610 2.5980 1.8765
C -1.0009 0.2541 0.4275
H 2.0350 1.2494 -0.3712
H -1.4960 -1.0054 -2.6283
H -1.3531 1.1791 -0.0350
N 0.8073 -4.0421 -0.5438
H -0.8011 2.7186 2.3767
H 0.9302 3.0129 2.5295
H -1.7716 -1.0861 1.7441
O -1.0813 0.5798 -4.5822
C 0.5779 -0.1371 3.1260
H -0.9618 0.8728 -5.4881
H -0.3755 -0.0841 3.6527
N 0.1338 -2.2913 0.6761
N -0.6713 -0.6097 -0.7387

Rotational constants (GHz): 0.491, 0.361, 0.252

C=C[C@H](C[C@@H](C=C)[N+](=O)[O-])C(C)C, C10H17NO2:

30
C=C[C@H](C[C@@H](C=C)[N+](=O)[O-])C(C)C C10H17NO2
H 0.0862 1.1810 0.0219
N 2.5085 -2.0035 0.9795
H -2.2095 -1.6579 1.1308
C -1.8049 0.4418 0.6767
C 0.4005 -0.7994 0.7692
C -0.4380 0.2209 -0.0052
O 2.7291 -3.0015 0.3129
H -0.3110 0.2212 -3.4962
H 3.7018 2.0645 -0.1189
H -2.7901 1.4096 -0.9896
H 0.3953 -0.5604 1.8343
H -0.9715 -1.1788 -1.6312
C -2.6940 -0.7978 0.6704
C 3.1735 1.1541 -0.3610
H 3.1168 0.8683 -1.4030
C 1.8490 -0.8363 0.2858
H -1.5842 0.6945 1.7187
H 0.2168 1.5544 -2.3284
C -0.1999 0.5663 -2.4781
H -3.4623 1.8290 0.5868
H -3.6116 -0.6011 1.2239
H 1.9010 -1.0799 -0.7716
H -1.9239 2.5225 0.0677
H -0.0244 -1.7985 0.6519
C -0.5642 -0.1898 -1.4429
H -2.9775 -1.0686 -0.3472
O 2.7466 -1.8837 2.1713
H 2.6687 0.6962 1.6326
C -2.5372 1.6210 0.0496
C 2.6103 0.4120 0.5894

Rotational constants (GHz): 1.117, 0.468, 0.411

C=C[C@@H](C[C@@H](C=C)C(C)C)[N+](=O)[O-], C10H17NO2:

30
C=C[C@@H](C[C@@H](C=C)C(C)C)[N+](=O)[O-] C10H17NO2
C -0.3367 0.8460 -0.1752
H -1.1726 -1.8845 -0.0792
H -0.7772 -1.8996 -2.3468
H 0.1392 1.6290 -0.7685
O 1.1118 1.0329 2.8650
H -0.9804 0.6100 1.8847
H 2.7749 -1.7252 -1.0609
H 1.4130 -0.2801 0.3411
H -0.4454 -3.0019 1.9433
C -0.2501 -1.5757 0.4034
H -2.8960 1.9143 2.4885
H -0.9157 3.4734 0.7294
H 2.2849 -2.0836 -2.7188
C -0.2243 -1.0040 -2.6322
H 0.1513 -1.1625 -3.6428
C 0.1353 -2.1957 1.5181
H 1.4677 0.1462 -2.0282
N 0.8166 1.6358 1.8460
H 1.4366 -2.8305 -1.3636
H -0.9225 -0.1685 -2.6682
O 1.5364 2.4349 1.2661
C -1.3303 2.6381 1.2801
H -1.3316 0.6754 -0.5903
C 0.9392 -0.7466 -1.6796
C 1.9173 -1.9141 -1.7070
C 0.4952 -0.4399 -0.2351
H -3.0485 3.6673 1.9223
C -2.4852 2.7461 1.9322
H 1.0402 -1.9048 2.0360
C -0.5432 1.3681 1.2404

Rotational constants (GHz): 1.109, 0.483, 0.452

CC(C)[C@H]1C(=O)NC(=O)[C@H]1C(F)F, C8H11F2NO2:

24
CC(C)[C@H]1C(=O)NC(=O)[C@H]1C(F)F C8H11F2NO2
H -1.3591 -2.4243 -0.4478
H 1.8458 1.7260 0.0841
N 0.1888 0.7443 2.1528
C 1.4096 0.7272 0.1813
C 2.3376 -0.1728 -0.5967
H -0.2623 1.6909 -0.8180
H -2.7559 0.4137 -0.7487
C -0.0853 0.8248 -0.1826
F 2.3023 0.1750 -1.9115
C -2.0677 0.0229 -1.4973
H 3.3635 -0.0921 -0.2436
C -0.9872 -1.5640 0.1067
H -0.0810 -1.8730 0.6232
H -0.0409 0.7290 3.1336
H -0.0767 -0.7316 -1.6433
C -0.7360 1.0792 1.1711
H -1.7422 -1.3016 0.8496
H -1.9076 0.7950 -2.2499
H -2.5376 -0.8314 -1.9834
O 2.3814 0.0547 2.3249
C 1.4429 0.4333 1.6726
O -1.8579 1.4531 1.3952
C -0.7515 -0.4014 -0.8543
F 1.9770 -1.4769 -0.5179

Rotational constants (GHz): 0.988, 0.786, 0.556